**Computed bonds broken and formed (isolated molecules, 298.15 K, bond dissociation enthalpies in kJ/mol, ±2 kJ/mol)**

[N-]=[N+]=CCC(=O)CC(=O)O + CCl -> CC(=O)CC=[N+]=[N-] + O=C(O)CCl: ΔH 6 kJ/mol
  broken: C-C in [N-]=[N+]=CCC(=O)CC(=O)O 327, C-Cl in CCl 350
  formed: C-C in CC(=O)CC=[N+]=[N-] 354, C-Cl in O=C(O)CCl 317